Computed positions (Å) and forces (eV/Å, ±0.009), distorted molecules. Atoms in the order of the SMILES, hydrogens last

# CC(C)NC(=O)N[C@H]1CO1

Energy above the relaxed shape: 0.360 eV

atom x y z Fx Fy Fz
C1 0.731 0.216 2.591 -0.865 -0.028 -0.875
C2 1.061 -0.539 1.288 2.454 1.435 1.511
C3 0.788 -1.993 1.464 -0.445 -1.417 -1.030
N4 0.385 0.100 0.194 -1.452 -0.118 0.596
C5 0.821 -0.146 -1.074 -2.562 1.529 0.459
O6 1.832 -0.680 -1.376 2.145 -1.190 -0.629
N7 -0.084 0.347 -2.006 1.141 -1.123 -2.108
C8 -1.033 1.328 -1.779 0.974 0.533 0.351
C9 -2.279 1.356 -2.491 -0.401 -1.066 -1.840
O10 -2.209 0.918 -1.153 -1.160 -0.263 0.852
H11 -0.354 0.097 2.755 0.332 0.240 0.213
H12 1.255 -0.184 3.437 0.245 -0.397 0.342
H13 0.979 1.269 2.518 -0.100 0.117 -0.110
H14 2.178 -0.365 1.117 -1.411 -0.450 -0.027
H15 1.375 -2.462 2.257 -0.042 0.330 0.047
H16 1.064 -2.525 0.527 -0.361 0.215 0.555
H17 -0.288 -2.169 1.679 0.565 0.066 -0.149
H18 -0.645 0.210 0.313 1.303 -0.143 -0.222
H19 0.266 0.245 -2.964 -0.317 0.053 0.735
H20 -0.646 2.245 -1.388 0.109 0.597 0.289
H21 -2.478 0.564 -3.265 0.180 0.847 0.990
H22 -2.733 2.312 -2.668 -0.332 0.231 0.048

# CS(=O)(=O)C[C@H](CN)[N+](=O)[O-]

Energy above the relaxed shape: 5.411 eV

atom x y z Fx Fy Fz
C1 -2.276 -0.150 -1.871 -9.293 0.847 -4.270
S2 -0.866 0.300 -1.392 8.794 -1.839 -0.209
O3 0.036 -0.714 -1.983 -0.531 1.727 -0.239
O4 -0.614 1.678 -1.429 -0.013 2.626 -1.630
C5 -0.746 -0.052 0.214 0.269 3.523 5.563
C6 0.669 0.462 0.934 -5.101 7.136 -3.498
C7 1.890 0.041 0.267 -2.223 -0.464 -0.531
N8 1.769 -1.339 0.295 4.509 -4.924 0.874
N9 0.609 0.391 2.409 -7.309 -6.058 -1.652
O10 1.518 0.534 3.075 5.617 2.225 2.983
O11 -0.455 -0.246 2.880 1.834 2.323 -1.509
H12 -2.455 0.184 -3.059 1.148 -1.637 2.771
H13 -2.553 -1.220 -1.592 0.246 1.705 -0.632
H14 -3.009 0.702 -1.551 0.724 -1.957 0.380
H15 -0.737 -1.060 0.298 -0.600 -3.092 0.893
H16 -1.572 0.548 0.768 1.187 -1.572 -0.698
H17 0.547 1.803 0.739 0.454 -3.716 0.669
H18 2.505 0.323 0.955 4.600 1.303 4.287
H19 2.282 0.589 -0.541 -0.633 0.440 -1.800
H20 1.672 -1.737 -0.612 -0.532 -0.144 -0.806
H21 2.751 -1.818 0.634 -3.150 1.550 -0.948